Conformers of C=C(C)/C=C/N(C)CC1CCC1 (computed, isolated molecules, atoms numbered as in the SMILES, hydrogens last, machine-learned potential, ±0.4 kJ/mol)

| conformer | shape | relative energy (kJ/mol) |
| --- | --- | --- |
| 1 | C1-C2-C4-C5 -179°; C4-C5-N6-C7 7°; C5-N6-C8-C9 -78°; N6-C8-C9-C10 174° | 0.00 |
| 2 | C1-C2-C4-C5 -179°; C4-C5-N6-C7 7°; C5-N6-C8-C9 -74°; N6-C8-C9-C10 -178° | 1.12 |
| 3 | C1-C2-C4-C5 -180°; C4-C5-N6-C7 -6°; C5-N6-C8-C9 -100°; N6-C8-C9-C10 56° | 6.01 |
| 4 | C1-C2-C4-C5 179°; C4-C5-N6-C7 -153°; C5-N6-C8-C9 83°; N6-C8-C9-C10 175° | 6.70 |